Computed isomers (isolated molecules, 298.15 K):

C6H11NO4S (±0.5 kcal/mol):

isomer: enthalpy above the lowest of these (kcal/mol)
CSCOC(=O)OCNC(C)=O: 0.0
CC(=O)CNS(=O)(=O)CC(C)=O: 20.2
C=CCS(=O)(=O)NCOC(C)=O: 25.0
C=CCNC(=O)OCS(C)(=O)=O: 28.1
O=C(O)CS(=O)(=O)NCC1CC1: 28.7
C=CCS(=O)(=O)NCC(=O)OC: 31.9
C=CCNS(=O)(=O)COC(C)=O: 32.5
C=CCNS(=O)(=O)CC(=O)OC: 32.9

C8H13NOS2 (±0.2 kcal/mol):

NC(=O)[C@]12CSCC[C@H]1CCS2: 0.0
NC(=O)[C@]12CSCC[C@@H]1CCS2: 1.9